A distorted molecule: computed positions (Å), relaxed positions (Å), forces (eV/Å, ±0.009) and work on the way back, half of force times distance (eV); atoms in the order of the SMILES, hydrogens last

CC(=O)CC(=O)/C=C\S:

atom,x (Å),y (Å),z (Å),x0 (Å),y0 (Å),z0 (Å),Fx (eV/Å),Fy (eV/Å),Fz (eV/Å),work (eV)
C1,0.29,2.25,1.13,0.32,2.28,1.07,-4.40,0.32,-4.01,0.06
C2,0.22,1.70,-0.31,0.32,1.71,-0.32,7.33,2.76,0.65,0.38
O3,1.16,1.84,-1.12,1.21,1.90,-1.11,-2.15,0.25,1.72,-0.04
C4,-0.79,0.80,-0.58,-0.87,0.82,-0.68,-5.51,2.77,-2.53,0.37
C5,-0.44,-0.43,-0.11,-0.63,-0.56,-0.10,-3.68,-9.15,6.39,0.98
O6,-1.15,-0.87,1.02,-1.20,-0.91,0.92,3.61,2.00,-4.56,0.10
C7,0.38,-1.44,-0.83,0.33,-1.39,-0.83,-0.84,4.18,0.11,0.13
C8,0.78,-2.65,-0.56,0.69,-2.65,-0.50,-2.35,-1.09,3.58,0.21
S9,0.20,-3.65,0.72,0.15,-3.64,0.80,-0.36,0.32,0.84,0.04
H10,-0.47,3.08,0.95,-0.46,3.04,1.14,0.60,-0.73,1.35,0.15
H11,0.06,1.51,1.82,0.07,1.51,1.80,-0.97,-0.90,1.16,-0.02
H12,1.18,2.62,1.25,1.28,2.72,1.30,4.41,2.07,0.78,0.34
H13,-1.77,1.25,-0.25,-1.79,1.21,-0.24,0.94,-1.16,0.34,0.02
H14,-0.86,0.85,-1.63,-0.94,0.78,-1.76,-0.07,-0.58,-1.56,0.12
H15,0.80,-1.03,-1.70,0.80,-0.94,-1.70,0.74,0.77,-1.30,0.03
H16,1.49,-3.12,-1.09,1.41,-3.16,-1.13,2.02,-1.38,-2.06,-0.01
H17,-0.60,-2.73,1.40,-0.67,-2.72,1.33,0.68,-0.45,-0.90,0.01

Sum of the work: 2.87 eV. Energy above the relaxed shape: 2.82 eV